Calculated tautomers (isolated molecules, 298.15 K, from a machine-learned potential, ±2 kJ/mol)

| tautomer A | tautomer B | ΔH (A to B) (kJ/mol) | ΔG (A to B) (kJ/mol) | B at equilibrium (%) |
| --- | --- | --- | --- | --- |
| O=C(NCC1CC1)OC[N+](=O)[O-] | O=C(NCC1CC1)OC=[N+]([O-])O | 74.2 | 71.2 | <1 |
| O=C(NCC1CC1)OC[N+](=O)[O-] | O=[N+]([O-])COC(O)=NCC1CC1 | 84.9 | 84.7 | <1 |
| O=C(NCC1CC1)OC[N+](=O)[O-] | [O-][N+](O)=COC(O)=NCC1CC1 | 158.0 | 154.9 | <1 |
| CC(C)(C)CC(=O)OCC(=O)O | CC(C)(C)C=C(O)OC=C(O)O | 220.5 | 219.8 | <1 |
| CC(C)(C)CC(=O)OCC(=O)O | CC(C)(C)CC(=O)OC=C(O)O | 105.9 | 106.3 | <1 |
| CC(C)(C)CC(=O)OCC(=O)O | CC(C)(C)C=C(O)OCC(=O)O | 118.8 | 118.9 | <1 |
| COC(=O)CC=Cc1cccc(C(N)=O)c1 | COC(=O)CC=Cc1cccc(C(=N)O)c1 | 57.1 | 53.4 | <1 |
| COC(=O)CC=Cc1cccc(C(N)=O)c1 | COC(O)=CC=Cc1cccc(C(=N)O)c1 | 135.4 | 133.1 | <1 |
| COC(=O)CC=Cc1cccc(C(N)=O)c1 | COC(O)=CC=Cc1cccc(C(N)=O)c1 | 87.8 | 84.4 | <1 |
| O=C1NC(=O)C(S)N1 | OC1=NC(S)C(O)=N1 | 114.8 | 116.4 | <1 |
| O=C1NC(=O)C(S)N1 | O=c1[nH]c(O)c(S)[nH]1 | 73.2 | 71.1 | <1 |
| O=C1NC(=O)C(S)N1 | O=C1N=C(O)NC1S | 72.5 | 73.2 | <1 |
| O=C1NC(=O)C(S)N1 | O=C1NC(O)=NC1S | 63.9 | 64.2 | <1 |
| COCCC[N+](=O)[O-] | COCCC=[N+]([O-])O | 50.0 | 49.0 | <1 |
| CC(C)CNc1cccc(O)c1 | CC(C)CNC1=CC=CC(=O)C1 | 56.2 | 52.4 | <1 |
| CC(C)CNc1cccc(O)c1 | CC(C)CN=C1C=CC=C(O)C1 | 91.4 | 90.1 | <1 |
| CC(C)CNc1cccc(O)c1 | CC(C)CN=C1C=CCC(O)=C1 | 82.8 | 81.8 | <1 |
| CC(C)CNc1cccc(O)c1 | CC(C)CN=C1C=CCC(=O)C1 | 71.8 | 68.7 | <1 |
| Nc1ccc2ccc(CO)cc2n1 | N=c1ccc2ccc(CO)cc2[nH]1 | 40.5 | 39.6 | <1 |